# Isomers (computed, gas phase, 298.15 K)

## C5H4F2N2O3 (±0.5 kcal/mol)

isomer                     relative enthalpy (kcal/mol)
O=C(OCC(F)F)c1nnco1        56.2
O=C(O)c1cc(NC(F)F)no1      52.5
O=C1CC(=O)N(C(F)F)C(=O)N1  0.0
CC(=O)Oc1nnoc1C(F)F        76.9

## C12H16N6O2S (±0.9 kcal/mol)

isomer                                              relative enthalpy (kcal/mol)
C[C@@H](c1nccnn1)[C@H](CN(C)C)c1nsc(C(=O)O)n1       13.6
O=C(Nc1cnccn1)[C@@H]1CN[C@@H](NC(=O)[C@@H]2CN2)SC1  0.0
CC(C)N1CCO[C@@H]1Nc1nc2csnc2nc1/C=N/O               41.1
C[C@@H](c1ncon1)c1nnc(C(=O)N[C@@]2(C)C[C@H]2CN)s1   34.5

## C11H11BrO (±0.2 kcal/mol)

isomer                  relative enthalpy (kcal/mol)
C=C(Br)CO/C=C\c1ccccc1  0.0
C=C(Br)CO/C=C/c1ccccc1  0.5

## C5H7NO2 (±0.18 kcal/mol)

isomer          relative enthalpy (kcal/mol)
CO/C=C(\O)CC#N  0.0
CO/C=C(/O)CC#N  4.3

## C10H18O2Si (±0.2 kcal/mol)

isomer                             relative enthalpy (kcal/mol)
C=C(CO/C=C/[C@@H]1CO1)[Si](C)(C)C  0.0
C=C(CO/C=C\[C@@H]1CO1)[Si](C)(C)C  0.3

## C4H9NO4S (±0.5 kcal/mol)

isomer                      relative enthalpy (kcal/mol)
CS(=O)(=O)[C@@H](O)CC(N)=O  0.0
O=CCS(=O)(=O)NCCO           27.2
CS(=O)(=O)CNCC(=O)O         8.5

## C8H8FN (±0.2 kcal/mol)

isomer             relative enthalpy (kcal/mol)
C/N=C\c1ccc(F)cc1  6.3
C/N=C/c1ccc(F)cc1  0.0

## C14H18ClNO2Si (±0.3 kcal/mol)

isomer                                 relative enthalpy (kcal/mol)
C#Cc1c([Si](C)(C)C)ccc(CCO/C=N\O)c1Cl  1.1
C#Cc1c([Si](C)(C)C)ccc(CCO/C=N/O)c1Cl  0.0